# Computed dissociation curves (gas phase, molecules kept rigid in the shapes that they have in contact, zero with the same shapes far apart, machine-learned potential, ±0.1 kcal/mol)

## CC(=O)SC[SiH3] and Br (hydrogen bromide), O···Br

distance (Å),energy (kcal/mol)
2.90,-2.6
3.10,-5.4
3.30,-6.0
3.50,-5.7
3.70,-5.0
4.00,-3.8
4.30,-2.8
4.80,-1.6
5.30,-1.0
6.30,-0.4
7.30,-0.2
9.30,-0.1

## CC(=S)Cl and CN (methylamine), Cl···N

distance (Å),energy (kcal/mol)
3.15,-2.7
3.35,-4.0
3.55,-4.3
3.75,-4.1
3.95,-3.7
4.25,-2.9
4.55,-2.2
5.05,-1.4
5.55,-0.9
6.55,-0.4
7.55,-0.2
9.55,-0.1

## N=CBr and O (water), N···H

distance (Å),energy (kcal/mol)
1.68,-1.5
1.88,-4.9
2.08,-5.6
2.28,-5.3
2.48,-4.5
2.78,-3.4
3.08,-2.4
3.58,-1.4
4.08,-0.9
5.08,-0.4
6.08,-0.2
8.08,-0.1

## C#CC(F)F and COC=O (methyl formate), C···O

distance (Å),energy (kcal/mol)
2.71,-1.9
2.91,-4.0
3.11,-4.4
3.31,-4.2
3.51,-3.6
3.81,-2.8
4.11,-2.1
4.61,-1.3
5.11,-0.8
6.11,-0.4
7.11,-0.2
9.11,-0.1

## CCO (ethanol) and C=C (ethylene), H···C

distance (Å),energy (kcal/mol)
2.08,-1.4
2.28,-2.7
2.48,-3.0
2.68,-2.8
2.88,-2.4
3.18,-1.9
3.48,-1.4
3.98,-0.8
4.48,-0.5
5.48,-0.2
6.48,-0.1
8.48,0.0

## CO[C@@H](Cl)CO and NC=O (formamide), O···H

distance (Å),energy (kcal/mol)
1.54,-4.3
1.74,-9.0
1.94,-10.0
2.14,-9.5
2.34,-8.3
2.64,-6.5
2.94,-4.9
3.44,-3.1
3.94,-2.0
4.94,-1.0
5.94,-0.5
7.94,-0.2